Conformers of CC(=O)Nc1ccccc1B(O)O (calculated, isolated molecules, atoms numbered as in the SMILES, hydrogens last, ±0.4 kJ/mol)

conformer: shape | relative energy (kJ/mol)
1: C1-C2-N4-C5 -175°; C2-N4-C5-C6 143°; C9-C10-B11-O12 121°; C10-B11-O12-H22 -178°; C10-B11-O13-H23 -19° | 0.0
2: C1-C2-N4-C5 177°; C2-N4-C5-C6 -28°; C9-C10-B11-O12 152°; C10-B11-O12-H22 -6°; C10-B11-O13-H23 175° | 4.0